Isomers, calculated (isolated molecules, 298.15 K)

**C9H12O (±1.9 kJ/mol)**

isomer: relative enthalpy (kJ/mol)
- CCOc1cccc(C)c1: 0.0
- C#C[C@@H]1C[C@@H](C)CCC1=O: 128.9
- C#CC[C@@H](CC=O)C1CC1: 253.6
- CC(=O)[C@@H]1C=C1C1CCC1: 279.3
- C#C[C@@H]1C[C@@H](C2CC2)CO1: 281.7
- C#CC/C=C(/OC)C1CC1: 334.5

**C9H16OS (±0.9 kJ/mol)**

- CS[C@@H]1CC[C@H](CC(C)=O)C1: 0.0
- CS[C@@H]1CC[C@@H](CC(C)=O)C1: 1.6

**C4H6BrF (±0.7 kJ/mol)**

- F[C@@H]1CC[C@H]1Br: 0.0
- F[C@@H]1CC[C@@H]1Br: 10.7

**C6H12ClNOS (±0.8 kJ/mol)**

- CN(/C=C/CCl)C[S@@](C)=O: 0.0
- CN(/C=C\CCl)C[S@@](C)=O: 13.7

**C11H13F (±0.9 kJ/mol)**

- FC[C@@H]1CC[C@H]1c1ccccc1: 0.0
- FC[C@@H]1CC[C@@H]1c1ccccc1: 7.2

**C9H17N3O4S (±1.1 kJ/mol)**

- CCN(C)[C@@H]1CS[C@H]([N+](=O)[O-])N(C)[C@H]1C(=O)O: 0.0
- CCN(C)[C@@H]1CS[C@@H]([N+](=O)[O-])N(C)[C@@H]1C(=O)O: 7.1
- CCN(C)[C@@H]1CS[C@H]([N+](=O)[O-])N(C)[C@@H]1C(=O)O: 7.1
- CCN(C)[C@@H]1CS[C@@H]([N+](=O)[O-])N(C)[C@H]1C(=O)O: 21.3

**C6H7ClN2O2 (±2 kJ/mol)**

- CCn1cnc(C(=O)O)c1Cl: 0.0
- COCC(=O)c1nc(Cl)c[nH]1: 111.0
- ONCOc1cccnc1Cl: 251.4

**C17H24N2O (±1.3 kJ/mol)**

- CO[C@@H]1[C@H]2CCC[C@@H]2CCC[C@@H]1/C=C/c1ncccn1: 0.0
- CO[C@@H]1[C@@H]2CCC[C@@H]2CCC[C@@H]1/C=C/c1ncccn1: 0.8
- CO[C@@H]1[C@@H]2CCC[C@@H]2CCC[C@H]1/C=C\c1ncccn1: 5.4
- CO[C@@H]1[C@@H]2CCC[C@H]2CCC[C@H]1/C=C\c1ncccn1: 10.0